Heats of reaction (calculated, isolated molecules, 298.15 K, ±2 to 4 kJ/mol)

reaction: ΔH (kJ/mol); Gibbs energy of reaction (kJ/mol)
C#N + CN=C(CCN)c1ccc(C)cc1 → CN=C(CCN)c1ccc(C#N)cc1 + C: -37.8; -33.2
CN=C(CCN)c1ccc(C#N)c(Cl)c1 + Cl → CN=C(CCN)c1ccc(C#N)cc1 + ClCl: 114.9; 112.0
CN=C(CC(N)Cl)c1ccc(C#N)cc1 + Cl → CN=C(CCN)c1ccc(C#N)cc1 + ClCl: 146.6; 143.4
CN=C(CCN)c1ccc(C#N)c([N+](=O)[O-])c1 + O → CN=C(CCN)c1ccc(C#N)cc1 + O[N+](=O)[O-]: 99.0; 94.5
CN=CCCN + Cc1ccc(C#N)cc1 → CN=C(CCN)c1ccc(C#N)cc1 + C: -14.9; -1.8
CNC(CCN)c1ccc(C#N)cc1 → CN=C(CCN)c1ccc(C#N)cc1 + [H][H]: 85.2; 46.6
N#Cc1ccc(C(CCN)=NCCl)cc1 + Cl → CN=C(CCN)c1ccc(C#N)cc1 + ClCl: 120.8; 117.2
CN=C(CCN)c1ccc(C#N)cc1Cl + Cl → CN=C(CCN)c1ccc(C#N)cc1 + ClCl: 113.0; 112.5
CN=C(CC=O)B(O)O + [H][H] → CN=C(CCO)B(O)O: -74.6; -35.2
CCO + CN=C(C)B(O)O → CN=C(CCO)B(O)O + C: -8.9; 3.2
OCCC(=NCCl)B(O)O + Cl → CN=C(CCO)B(O)O + ClCl: 119.5; 117.7
C=CC(=NC)B(O)O + O → CN=C(CCO)B(O)O: -31.1; 15.6
CCC(=NC)B(O)O + CO → CN=C(CCO)B(O)O + C: -25.8; -14.8
CNC(CCO)B(O)O → CN=C(CCO)B(O)O + [H][H]: 79.0; 40.0
CN=C(CC(O)Cl)B(O)O + Cl → CN=C(CCO)B(O)O + ClCl: 145.2; 142.3
CN=C(CCO)COc1ccc([N+](=O)[O-])cc1 + O → CN=C(CCO)COc1ccccc1 + O[N+](=O)[O-]: 129.0; 122.3
CN=C(CCO)COc1cccc(Cl)c1 + Cl → CN=C(CCO)COc1ccccc1 + ClCl: 120.9; 120.5
CNC(CCO)COc1ccccc1 → CN=C(CCO)COc1ccccc1 + [H][H]: 91.8; 55.7
CN=C(COc1ccccc1)C(Cl)CO + Cl → CN=C(CCO)COc1ccccc1 + ClCl: 113.5; 111.9
CN=C(CCO)COc1ccccc1Cl + Cl → CN=C(CCO)COc1ccccc1 + ClCl: 113.4; 108.7
CN=C(CC=O)COc1ccccc1 + [H][H] → CN=C(CCO)COc1ccccc1: -81.3; -40.3
CCCO + CN=CCOc1ccccc1 → CN=C(CCO)COc1ccccc1 + C: -32.5; -17.7
C=CC(COc1ccccc1)=NC + O → CN=C(CCO)COc1ccccc1: -41.0; 8.3
CN=C(CC=O)Cc1ccc([N+](=O)[O-])cc1 + [H][H] → CN=C(CCO)Cc1ccc([N+](=O)[O-])cc1: -81.9; -44.1
CN=C(Cc1ccc([N+](=O)[O-])cc1)C(Cl)CO + Cl → CN=C(CCO)Cc1ccc([N+](=O)[O-])cc1 + ClCl: 114.8; 112.9
CN=C(Cc1ccc([N+](=O)[O-])cc1)CC(O)Cl + Cl → CN=C(CCO)Cc1ccc([N+](=O)[O-])cc1 + ClCl: 146.9; 143.6
CCCO + CN=CCc1ccc([N+](=O)[O-])cc1 → CN=C(CCO)Cc1ccc([N+](=O)[O-])cc1 + C: -31.7; -18.5
CN=C(CCO)Cc1ccc([N+](=O)[O-])c([N+](=O)[O-])c1 + O → CN=C(CCO)Cc1ccc([N+](=O)[O-])cc1 + O[N+](=O)[O-]: 78.1; 70.8
CNC(CCO)Cc1ccc([N+](=O)[O-])cc1 → CN=C(CCO)Cc1ccc([N+](=O)[O-])cc1 + [H][H]: 83.3; 43.4
C=CC(Cc1ccc([N+](=O)[O-])cc1)=NC + O → CN=C(CCO)Cc1ccc([N+](=O)[O-])cc1: -39.9; 8.2
CN=C(CCO)Cc1ccc([N+](=O)[O-])c(Cl)c1 + Cl → CN=C(CCO)Cc1ccc([N+](=O)[O-])cc1 + ClCl: 92.1; 88.0
CNC(CCO)OC → CN=C(CCO)OC + [H][H]: 55.0; 18.0
COC(CCO)=NCCl + Cl → CN=C(CCO)OC + ClCl: 124.4; 120.2
C=CC(=NC)OC + O → CN=C(CCO)OC: -38.5; 9.7
CN=C(CC(O)Cl)OC + Cl → CN=C(CCO)OC + ClCl: 144.6; 141.0
CN=C(CC=O)OC + [H][H] → CN=C(CCO)OC: -80.1; -39.6
CCO + CN=C(C)OC → CN=C(CCO)OC + C: -13.0; -0.2
CCC(=NC)OC + CO → CN=C(CCO)OC + C: -29.4; -17.6
CN=C(CCO)c1ccc(C(F)(F)F)cc1Cl + Cl → CN=C(CCO)c1ccc(C(F)(F)F)cc1 + ClCl: 102.0; 100.3
CN=C(CCO)c1ccc(C)cc1 + FC(F)F → CN=C(CCO)c1ccc(C(F)(F)F)cc1 + C: -19.7; -9.1
CN=C(CCO)c1ccc(C(F)(F)F)c([N+](=O)[O-])c1 + O → CN=C(CCO)c1ccc(C(F)(F)F)cc1 + O[N+](=O)[O-]: 83.1; 76.2
CN=C(CCO)c1ccc(C(F)(F)F)cc1[N+](=O)[O-] + O → CN=C(CCO)c1ccc(C(F)(F)F)cc1 + O[N+](=O)[O-]: 109.8; 102.5
CN=C(CC=O)c1ccc(C(F)(F)F)cc1 + [H][H] → CN=C(CCO)c1ccc(C(F)(F)F)cc1: -84.6; -45.3
CN=C(CC(O)Cl)c1ccc(C(F)(F)F)cc1 + Cl → CN=C(CCO)c1ccc(C(F)(F)F)cc1 + ClCl: 147.8; 142.7
CCC(=NC)c1ccc(C(F)(F)F)cc1 + CO → CN=C(CCO)c1ccc(C(F)(F)F)cc1 + C: -33.1; -22.9
C=CC(=NC)c1ccccc1 + O → CN=C(CCO)c1ccccc1: -38.4; 9.7
CN=C(CCO)c1ccccc1[N+](=O)[O-] + O → CN=C(CCO)c1ccccc1 + O[N+](=O)[O-]: 118.9; 112.1
OCCC(=NCCl)c1ccccc1 + Cl → CN=C(CCO)c1ccccc1 + ClCl: 120.7; 117.1
CCO + CN=C(C)c1ccccc1 → CN=C(CCO)c1ccccc1 + C: -20.2; -8.2
CN=C(CCO)c1cccc([N+](=O)[O-])c1 + O → CN=C(CCO)c1ccccc1 + O[N+](=O)[O-]: 123.9; 117.1
CN=C(CC=O)c1ccccc1 + [H][H] → CN=C(CCO)c1ccccc1: -85.7; -46.9
CN=C(CCO)c1ccccc1Cl + Cl → CN=C(CCO)c1ccccc1 + ClCl: 123.9; 121.7
CCCO + CN=Cc1ccccc1 → CN=C(CCO)c1ccccc1 + C: -22.6; -10.8
CN=C(CCOC)c1ccc(C)cc1 + FC(F)F → CN=C(CCOC)c1ccc(C(F)(F)F)cc1 + C: -23.2; -11.2
CN=C(CCOC)c1ccc(C(F)(F)F)cc1Cl + Cl → CN=C(CCOC)c1ccc(C(F)(F)F)cc1 + ClCl: 118.3; 114.6
CCOC + CN=C(C)c1ccc(C(F)(F)F)cc1 → CN=C(CCOC)c1ccc(C(F)(F)F)cc1 + C: -7.9; 4.6
CN=C(CCOC)c1ccc(C(F)(F)F)c(Cl)c1 + Cl → CN=C(CCOC)c1ccc(C(F)(F)F)cc1 + ClCl: 110.0; 106.3
CN=C(CCOC)c1ccc(C(F)(F)F)c([N+](=O)[O-])c1 + O → CN=C(CCOC)c1ccc(C(F)(F)F)cc1 + O[N+](=O)[O-]: 93.0; 86.5
COCCC(=NCCl)c1ccc(C(F)(F)F)cc1 + Cl → CN=C(CCOC)c1ccc(C(F)(F)F)cc1 + ClCl: 122.5; 118.6
CNC(CCOC)c1ccc(C(F)(F)F)cc1 → CN=C(CCOC)c1ccc(C(F)(F)F)cc1 + [H][H]: 91.0; 53.3
CN=C(CCOC)c1ccc(C(F)(F)F)cc1[N+](=O)[O-] + O → CN=C(CCOC)c1ccc(C(F)(F)F)cc1 + O[N+](=O)[O-]: 103.5; 97.1
CN=C(CCOC)c1ccc(F)c([N+](=O)[O-])c1 + O → CN=C(CCOC)c1ccc(F)cc1 + O[N+](=O)[O-]: 99.9; 94.7
COCCC(=NCCl)c1ccc(F)cc1 + Cl → CN=C(CCOC)c1ccc(F)cc1 + ClCl: 124.3; 120.4
CCC(=NC)c1ccc(F)cc1 + COC → CN=C(CCOC)c1ccc(F)cc1 + C: -23.9; -16.1
CCOC + CN=C(C)c1ccc(F)cc1 → CN=C(CCOC)c1ccc(F)cc1 + C: -7.4; 4.5
CN=C(CCOC)c1ccc(F)cc1Cl + Cl → CN=C(CCOC)c1ccc(F)cc1 + ClCl: 119.7; 117.0
CN=C(CCOC)c1ccc(F)c(Cl)c1 + Cl → CN=C(CCOC)c1ccc(F)cc1 + ClCl: 109.1; 106.3
CNC(CCOC)c1ccc(F)cc1 → CN=C(CCOC)c1ccc(F)cc1 + [H][H]: 89.3; 51.7
CN=C(CCOC)c1ccc(F)cc1[N+](=O)[O-] + O → CN=C(CCOC)c1ccc(F)cc1 + O[N+](=O)[O-]: 105.4; 98.7
CC(=O)O + CN=CCCc1ccccc1 → CN=C(CCc1ccccc1)C(=O)O + C: -23.7; -7.4
CN=C(CCc1ccccc1)C(=O)NC + O → CN=C(CCc1ccccc1)C(=O)O + CN: 28.8; 31.0
CN=C(CCc1ccccc1)C(=O)OC + O → CN=C(CCc1ccccc1)C(=O)O + CO: -3.1; -7.1
CN=C(CC(Cl)c1ccccc1)C(=O)O + Cl → CN=C(CCc1ccccc1)C(=O)O + ClCl: 118.1; 117.8
CN=C(CCc1cccc([N+](=O)[O-])c1)C(=O)O + O → CN=C(CCc1ccccc1)C(=O)O + O[N+](=O)[O-]: 120.3; 113.2
CN=CCCc1ccccc1 + O=C=O → CN=C(CCc1ccccc1)C(=O)O: 14.3; 64.1
CN=C(CCc1cccc(Cl)c1)C(=O)O + Cl → CN=C(CCc1ccccc1)C(=O)O + ClCl: 95.4; 95.2
CN=C(CCc1ccc(Cl)cc1)C(=O)O + Cl → CN=C(CCc1ccccc1)C(=O)O + ClCl: 122.1; 119.6
CNC(CF)C1CC1 → CN=C(CF)C1CC1 + [H][H]: 90.8; 52.4
CCCC(CF)=NC → CN=C(CF)C1CC1 + [H][H]: 150.9; 118.6
CCF + CN=CC1CC1 → CN=C(CF)C1CC1 + C: -2.5; 4.1
CN=C(CF)C(C)C → CN=C(CF)C1CC1 + [H][H]: 151.5; 116.8
CN=C(C(F)Cl)C1CC1 + Cl → CN=C(CF)C1CC1 + ClCl: 123.9; 121.4
CF + CN=C(C)C1CC1 → CN=C(CF)C1CC1 + C: -10.7; -3.9
CN=C(CF)C1(Cl)CC1 + Cl → CN=C(CF)C1CC1 + ClCl: 113.7; 108.7
CNC(CF)CC(=O)OC → CN=C(CF)CC(=O)OC + [H][H]: 96.5; 58.3
CN=C(CC(=O)OC)C(F)Cl + Cl → CN=C(CF)CC(=O)OC + ClCl: 128.3; 124.8
CN=C(CF)CC(=O)O + CO → CN=C(CF)CC(=O)OC + O: -21.2; -15.5
CN=C(C)CF + COC(C)=O → CN=C(CF)CC(=O)OC + C: -4.0; 11.5
CCC(=O)OC + CN=CCF → CN=C(CF)CC(=O)OC + C: -16.8; -5.5
CN=C(CF)C(Cl)C(=O)OC + Cl → CN=C(CF)CC(=O)OC + ClCl: 99.6; 96.5